## Electron affinities of radicals, computed (gas phase, 298.15 K, ±0.5 kcal/mol)

radical: anion | electron affinity (kcal/mol)
CC(C)[C](O)C(=O)CO: CC(C)[C-](O)C(=O)CO | 39.0
CC(C)C([O])C(=O)CO: CC(C)C([O-])C(=O)CO | 62.2
CC(C)C(O)C(=O)[CH]O: CC(C)C(O)C(=O)[CH-]O | 43.0
CC(C)C(O)C(=O)C[O]: CC(C)C(O)C(=O)C[O-] | 69.9